## Calculated conformers (isolated molecules, atoms numbered as in the SMILES, hydrogens last, machine-learned potential, ±0.1 kcal/mol)

### CC/C=C/CC(F)(F)F

| conformer | shape | relative energy (kcal/mol) |
| --- | --- | --- |
| 1 | C1-C2-C3-C4 120°; C3-C4-C5-C6 119°; C4-C5-C6-F7 178° | 0.00 |
| 2 | C1-C2-C3-C4 -117°; C3-C4-C5-C6 119°; C4-C5-C6-F7 178° | 0.06 |
| 3 | C1-C2-C3-C4 -1°; C3-C4-C5-C6 -121°; C4-C5-C6-F7 -179° | 0.08 |
| 4 | C1-C2-C3-C4 118°; C3-C4-C5-C6 0°; C4-C5-C6-F7 -180° | 1.76 |

### CC/C=C\CC(F)(F)F

| conformer | shape | relative energy (kcal/mol) |
| --- | --- | --- |
| 1 | C1-C2-C3-C4 -112°; C3-C4-C5-C6 104°; C4-C5-C6-F7 177° | 0.00 |
| 2 | C1-C2-C3-C4 119°; C3-C4-C5-C6 106°; C4-C5-C6-F7 -63° | 0.20 |
| 3 | C1-C2-C3-C4 -5°; C3-C4-C5-C6 109°; C4-C5-C6-F7 -64° | 3.30 |
| 4 | C1-C2-C3-C4 -4°; C3-C4-C5-C6 -175°; C4-C5-C6-F7 60° | 4.12 |
| 5 | C1-C2-C3-C4 107°; C3-C4-C5-C6 -1°; C4-C5-C6-F7 65° | 4.90 |

### C=CCO[SiH2]c1cccs1

| conformer | shape | relative energy (kcal/mol) |
| --- | --- | --- |
| 1 | C1-C2-C3-O4 1°; C2-C3-O4-Si5 -178°; C3-O4-Si5-C6 57°; O4-Si5-C6-C7 -113° | 0.00 |
| 2 | C1-C2-C3-O4 1°; C2-C3-O4-Si5 -162°; C3-O4-Si5-C6 55°; O4-Si5-C6-C7 59° | 0.30 |
| 3 | C1-C2-C3-O4 120°; C2-C3-O4-Si5 -105°; C3-O4-Si5-C6 50°; O4-Si5-C6-C7 -105° | 0.36 |
| 4 | C1-C2-C3-O4 -127°; C2-C3-O4-Si5 178°; C3-O4-Si5-C6 -59°; O4-Si5-C6-C7 117° | 0.55 |
| 5 | C1-C2-C3-O4 -127°; C2-C3-O4-Si5 178°; C3-O4-Si5-C6 58°; O4-Si5-C6-C7 75° | 0.84 |

### CO[C@@]1(C(F)(F)F)N[C@@](O)(NCC(C)=O)[C@@H](Cl)O1

| conformer | shape | relative energy (kcal/mol) |
| --- | --- | --- |
| 1 | C1-O2-C3-C4 67°; O2-C3-C4-F5 49°; N8-C9-O10-H23 5°; N8-C9-N11-C12 -137°; C9-N11-C12-C13 -60° | 0.00 |
| 2 | C1-O2-C3-C4 66°; O2-C3-C4-F5 51°; N8-C9-O10-H23 40°; N8-C9-N11-C12 -175°; C9-N11-C12-C13 -154° | 0.17 |
| 3 | C1-O2-C3-C4 66°; O2-C3-C4-F5 -71°; N8-C9-O10-H23 -13°; N8-C9-N11-C12 -78°; C9-N11-C12-C13 -151° | 1.36 |
| 4 | C1-O2-C3-C4 178°; O2-C3-C4-F5 68°; N8-C9-O10-H23 164°; N8-C9-N11-C12 -51°; C9-N11-C12-C13 158° | 2.00 |

### CO[C@@]1(C(F)(F)F)N[C@](O)(NCC(C)=O)[C@@H](Cl)O1

| conformer | shape | relative energy (kcal/mol) |
| --- | --- | --- |
| 1 | C1-O2-C3-C4 175°; O2-C3-C4-F5 -175°; N8-C9-O10-H23 171°; N8-C9-N11-C12 -35°; C9-N11-C12-C13 80° | 0.00 |
| 2 | C1-O2-C3-C4 64°; O2-C3-C4-F5 50°; N8-C9-O10-H23 84°; N8-C9-N11-C12 163°; C9-N11-C12-C13 -88° | 2.75 |
| 3 | C1-O2-C3-C4 170°; O2-C3-C4-F5 -177°; N8-C9-O10-H23 -140°; N8-C9-N11-C12 -157°; C9-N11-C12-C13 -80°; hydrogen bond O10-H···O15 1.78 Å | 2.91 |
| 4 | C1-O2-C3-C4 73°; O2-C3-C4-F5 -62°; N8-C9-O10-H23 177°; N8-C9-N11-C12 58°; C9-N11-C12-C13 -156° | 5.02 |
| 5 | C1-O2-C3-C4 69°; O2-C3-C4-F5 167°; N8-C9-O10-H23 42°; N8-C9-N11-C12 78°; C9-N11-C12-C13 93°; hydrogen bond O10-H···O2 2.13 Å; hydrogen bond N11-H···O15 2.22 Å | 5.09 |

### CO[C@@]1(C(F)(F)F)N[C@](O)(NCC(C)=O)[C@H](Cl)O1

| conformer | shape | relative energy (kcal/mol) |
| --- | --- | --- |
| 1 | C1-O2-C3-C4 68°; O2-C3-C4-F5 50°; N8-C9-O10-H23 22°; N8-C9-N11-C12 57°; C9-N11-C12-C13 -88°; hydrogen bond N8-H···O15 2.19 Å; hydrogen bond O10-H···O2 2.09 Å | 0.00 |
| 2 | C1-O2-C3-C4 71°; O2-C3-C4-F5 -62°; N8-C9-O10-H23 -94°; N8-C9-N11-C12 -179°; C9-N11-C12-C13 -92°; hydrogen bond O10-H···O15 1.88 Å | 0.52 |
| 3 | C1-O2-C3-C4 62°; O2-C3-C4-F5 49°; N8-C9-O10-H23 -120°; N8-C9-N11-C12 45°; C9-N11-C12-C13 87°; hydrogen bond O10-H···O15 1.82 Å | 0.59 |
| 4 | C1-O2-C3-C4 66°; O2-C3-C4-F5 -64°; N8-C9-O10-H23 32°; N8-C9-N11-C12 -25°; C9-N11-C12-C13 76°; hydrogen bond O10-H···O2 2.12 Å | 0.66 |
| 5 | C1-O2-C3-C4 61°; O2-C3-C4-F5 168°; N8-C9-O10-H23 -86°; N8-C9-N11-C12 159°; C9-N11-C12-C13 -81°; hydrogen bond O10-H···O15 1.86 Å | 1.55 |